## Electron affinities of radicals, computed (gas phase, 298.15 K, machine-learned potential, ±0.6 kcal/mol)

radical,anion,electron affinity (kcal/mol)
[CH2]C(=O)OCN=CCC(C)(C)C,[CH2-]C(=O)OCN=CCC(C)(C)C,50.4
[CH2]S(=O)(=O)OC(C)Cc1ccccc1,[CH2-]S(=O)(=O)OC(C)Cc1ccccc1,55.8